## Calculated effects of one substituent (gas phase, 298.15 K, ±0.02 eV)

### Addition of bromine to the C=C bond with BrBr

{"substituent": "propynyl", "molecule": "C=CC(C#CC)OC(C)=O", "product": "CC#CC(OC(C)=O)C(Br)CBr", "reaction_enthalpy_ev": -1.279}
{"substituent": "acetamido", "molecule": "C=CC(NC(C)=O)OC(C)=O", "product": "CC(=O)NC(OC(C)=O)C(Br)CBr", "reaction_enthalpy_ev": -1.275}
{"substituent": "4-fluorophenyl", "molecule": "C=CC(OC(C)=O)c1ccc(F)cc1", "product": "CC(=O)OC(c1ccc(F)cc1)C(Br)CBr", "reaction_enthalpy_ev": -1.270}
{"substituent": "silyl", "molecule": "C=CC([SiH3])OC(C)=O", "product": "CC(=O)OC([SiH3])C(Br)CBr", "reaction_enthalpy_ev": -1.270}
{"substituent": "propargyl", "molecule": "C#CCC(C=C)OC(C)=O", "product": "C#CCC(OC(C)=O)C(Br)CBr", "reaction_enthalpy_ev": -1.262}
{"substituent": "4-aminophenyl", "molecule": "C=CC(OC(C)=O)c1ccc(N)cc1", "product": "CC(=O)OC(c1ccc(N)cc1)C(Br)CBr", "reaction_enthalpy_ev": -1.260}
{"substituent": "4-nitrophenyl", "molecule": "C=CC(OC(C)=O)c1ccc([N+](=O)[O-])cc1", "product": "CC(=O)OC(c1ccc([N+](=O)[O-])cc1)C(Br)CBr", "reaction_enthalpy_ev": -1.255}
{"substituent": "fluoromethyl", "molecule": "C=CC(CF)OC(C)=O", "product": "CC(=O)OC(CF)C(Br)CBr", "reaction_enthalpy_ev": -1.252}
{"substituent": "methoxymethyl", "molecule": "C=CC(COC)OC(C)=O", "product": "COCC(OC(C)=O)C(Br)CBr", "reaction_enthalpy_ev": -1.250}
{"substituent": "cyclobutyl", "molecule": "C=CC(OC(C)=O)C1CCC1", "product": "CC(=O)OC(C(Br)CBr)C1CCC1", "reaction_enthalpy_ev": -1.247}
{"substituent": "aminomethyl", "molecule": "C=CC(CN)OC(C)=O", "product": "CC(=O)OC(CN)C(Br)CBr", "reaction_enthalpy_ev": -1.231}
{"substituent": "formyl", "molecule": "C=CC(C=O)OC(C)=O", "product": "CC(=O)OC(C=O)C(Br)CBr", "reaction_enthalpy_ev": -1.228}
{"substituent": "carboxymethyl", "molecule": "C=CC(CC(=O)O)OC(C)=O", "product": "CC(=O)OC(CC(=O)O)C(Br)CBr", "reaction_enthalpy_ev": -1.208}
{"substituent": "acetoxy", "molecule": "C=CC(OC(C)=O)OC(C)=O", "product": "CC(=O)OC(OC(C)=O)C(Br)CBr", "reaction_enthalpy_ev": -1.201}
{"substituent": "chloromethyl", "molecule": "C=CC(CCl)OC(C)=O", "product": "CC(=O)OC(CCl)C(Br)CBr", "reaction_enthalpy_ev": -1.200}
{"substituent": "trifluoromethoxy", "molecule": "C=CC(OC(C)=O)OC(F)(F)F", "product": "CC(=O)OC(OC(F)(F)F)C(Br)CBr", "reaction_enthalpy_ev": -1.197}
{"substituent": "trimethylsilyl", "molecule": "C=CC(OC(C)=O)[Si](C)(C)C", "product": "CC(=O)OC(C(Br)CBr)[Si](C)(C)C", "reaction_enthalpy_ev": -1.183}
{"substituent": "2-hydroxyethyl", "molecule": "C=CC(CCO)OC(C)=O", "product": "CC(=O)OC(CCO)C(Br)CBr", "reaction_enthalpy_ev": -1.136}
{"substituent": "nitro", "molecule": "C=CC(OC(C)=O)[N+](=O)[O-]", "product": "CC(=O)OC(C(Br)CBr)[N+](=O)[O-]", "reaction_enthalpy_ev": -1.127}
{"substituent": "trifluoromethyl", "molecule": "C=CC(OC(C)=O)C(F)(F)F", "product": "CC(=O)OC(C(Br)CBr)C(F)(F)F", "reaction_enthalpy_ev": -1.076}

### Bond dissociation enthalpy

{"substituent": "2-furyl", "molecule": "O=CCOC(=O)Cc1ccco1", "product": "O=CCOC(=O)[CH]c1ccco1 + [H]", "bond_dissociation_enthalpy_ev": 3.420}
{"substituent": "vinyl", "molecule": "C=CCC(=O)OCC=O", "product": "C=C[CH]C(=O)OCC=O + [H]", "bond_dissociation_enthalpy_ev": 3.607}
{"substituent": "acetamido", "molecule": "CC(=O)NCC(=O)OCC=O", "product": "CC(=O)N[CH]C(=O)OCC=O + [H]", "bond_dissociation_enthalpy_ev": 3.649}
{"substituent": "mercapto", "molecule": "O=CCOC(=O)CS", "product": "O=CCOC(=O)[CH]S + [H]", "bond_dissociation_enthalpy_ev": 3.654}
{"substituent": "hydroxy", "molecule": "O=CCOC(=O)CO", "product": "O=CCOC(=O)[CH]O + [H]", "bond_dissociation_enthalpy_ev": 3.672}
{"substituent": "azido", "molecule": "[N-]=[N+]=NCC(=O)OCC=O", "product": "[N-]=[N+]=N[CH]C(=O)OCC=O + [H]", "bond_dissociation_enthalpy_ev": 3.694}
{"substituent": "ethynyl", "molecule": "C#CCC(=O)OCC=O", "product": "C#C[CH]C(=O)OCC=O + [H]", "bond_dissociation_enthalpy_ev": 3.725}
{"substituent": "methoxy", "molecule": "COCC(=O)OCC=O", "product": "CO[CH]C(=O)OCC=O + [H]", "bond_dissociation_enthalpy_ev": 3.828}
{"substituent": "cyclopropyl", "molecule": "O=CCOC(=O)CC1CC1", "product": "O=CCOC(=O)[CH]C1CC1 + [H]", "bond_dissociation_enthalpy_ev": 3.910}
{"substituent": "methylperoxy", "molecule": "COOCC(=O)OCC=O", "product": "COO[CH]C(=O)OCC=O + [H]", "bond_dissociation_enthalpy_ev": 3.941}
{"substituent": "formyl", "molecule": "O=CCOC(=O)CC=O", "product": "O=C[CH]C(=O)OCC=O + [H]", "bond_dissociation_enthalpy_ev": 3.958}
{"substituent": "chloro", "molecule": "O=CCOC(=O)CCl", "product": "O=CCOC(=O)[CH]Cl + [H]", "bond_dissociation_enthalpy_ev": 3.964}
{"substituent": "acetyl", "molecule": "CC(=O)CC(=O)OCC=O", "product": "CC(=O)[CH]C(=O)OCC=O + [H]", "bond_dissociation_enthalpy_ev": 4.042}
{"substituent": "bromo", "molecule": "O=CCOC(=O)CBr", "product": "O=CCOC(=O)[CH]Br + [H]", "bond_dissociation_enthalpy_ev": 4.054}
{"substituent": "carboxy", "molecule": "O=CCOC(=O)CC(=O)O", "product": "O=CCOC(=O)[CH]C(=O)O + [H]", "bond_dissociation_enthalpy_ev": 4.057}
{"substituent": "methyl", "molecule": "CCC(=O)OCC=O", "product": "C[CH]C(=O)OCC=O + [H]", "bond_dissociation_enthalpy_ev": 4.066}
{"substituent": "fluoro", "molecule": "O=CCOC(=O)CF", "product": "O=CCOC(=O)[CH]F + [H]", "bond_dissociation_enthalpy_ev": 4.075}
{"substituent": "aminomethyl", "molecule": "NCCC(=O)OCC=O", "product": "NC[CH]C(=O)OCC=O + [H]", "bond_dissociation_enthalpy_ev": 4.132}
{"substituent": "methoxycarbonyl", "molecule": "COC(=O)CC(=O)OCC=O", "product": "COC(=O)[CH]C(=O)OCC=O + [H]", "bond_dissociation_enthalpy_ev": 4.211}
{"substituent": "nitro", "molecule": "O=CCOC(=O)C[N+](=O)[O-]", "product": "O=CCOC(=O)[CH][N+](=O)[O-] + [H]", "bond_dissociation_enthalpy_ev": 4.303}

### Condensation of the acid with methylamine with CN

{"substituent": "chloro", "molecule": "O=C(O)C(Cl)CB(O)O", "product": "CNC(=O)C(Cl)CB(O)O + O", "reaction_enthalpy_ev": -0.595}
{"substituent": "cyano", "molecule": "N#CC(CB(O)O)C(=O)O", "product": "CNC(=O)C(C#N)CB(O)O + O", "reaction_enthalpy_ev": -0.562}
{"substituent": "isopropenyl", "molecule": "C=C(C)C(CB(O)O)C(=O)O", "product": "C=C(C)C(CB(O)O)C(=O)NC + O", "reaction_enthalpy_ev": -0.452}
{"substituent": "H", "molecule": "O=C(O)CCB(O)O", "product": "CNC(=O)CCB(O)O + O", "reaction_enthalpy_ev": -0.429}
{"substituent": "allyl", "molecule": "C=CCC(CB(O)O)C(=O)O", "product": "C=CCC(CB(O)O)C(=O)NC + O", "reaction_enthalpy_ev": -0.383}
{"substituent": "hydroxymethyl", "molecule": "O=C(O)C(CO)CB(O)O", "product": "CNC(=O)C(CO)CB(O)O + O", "reaction_enthalpy_ev": -0.297}
{"substituent": "chloromethyl", "molecule": "O=C(O)C(CCl)CB(O)O", "product": "CNC(=O)C(CCl)CB(O)O + O", "reaction_enthalpy_ev": -0.294}